**Geometry (calculated, isolated molecules, Å, at the energy minimum)**

**N#CC[C@@H]1CC[C@H]1[SiH3], C6H11NSi**

19
N#CC[C@@H]1CC[C@H]1[SiH3]
N -0.16 3.41 0.02
C -0.34 2.47 -0.63
C -0.56 1.25 -1.41
C -0.59 0.01 -0.53
C -1.54 -0.04 0.68
C -0.44 -0.80 1.45
C 0.60 -0.26 0.43
Si 1.99 -1.36 -0.14
H -1.50 1.36 -1.95
H 0.24 1.18 -2.15
H -0.75 -0.86 -1.18
H -1.68 0.95 1.10
H -2.50 -0.53 0.55
H -0.56 -1.88 1.37
H -0.28 -0.55 2.50
H 0.99 0.70 0.79
H 1.41 -2.64 -0.60
H 2.73 -0.75 -1.26
H 2.94 -1.64 0.96

Rotational constants (GHz): 2.500, 1.107, 0.943

**O=C(N[C@@H]1CCOCS1)N[C@@H]1CCOC[C@@H]1/C=C\c1ccccn1, C17H23N3O3S**

47
O=C(N[C@@H]1CCOCS1)N[C@@H]1CCOC[C@@H]1/C=C\c1ccccn1
O 0.11 -2.53 -0.32
C 0.48 -1.55 0.30
N 1.56 -0.78 -0.13
C 2.02 -0.92 -1.48
C 3.52 -0.72 -1.57
C 4.04 -0.85 -3.00
O 3.51 0.14 -3.87
C 2.13 -0.02 -4.04
S 1.17 0.32 -2.54
N 0.00 -1.13 1.52
C -1.35 -1.38 2.02
C -2.05 -2.62 1.48
C -3.43 -2.71 2.11
O -4.20 -1.55 1.84
C -3.61 -0.40 2.39
C -2.23 -0.12 1.79
C -2.33 0.22 0.34
C -1.65 1.15 -0.34
C -0.64 2.12 0.13
C -0.44 3.28 -0.63
C 0.50 4.21 -0.23
C 1.23 3.97 0.93
C 0.99 2.79 1.61
N 0.09 1.87 1.23
H 1.63 0.14 0.27
H 1.73 -1.91 -1.81
H 4.01 -1.48 -0.95
H 3.79 0.26 -1.18
H 5.12 -0.72 -3.02
H 3.80 -1.85 -3.39
H 1.81 0.70 -4.79
H 1.90 -1.03 -4.38
H 0.28 -0.19 1.74
H -1.26 -1.50 3.10
H -2.14 -2.57 0.40
H -1.47 -3.51 1.71
H -3.98 -3.55 1.71
H -3.34 -2.83 3.20
H -3.51 -0.52 3.48
H -4.29 0.43 2.19
H -1.77 0.70 2.34
H -3.05 -0.36 -0.22
H -1.89 1.27 -1.39
H -1.02 3.42 -1.53
H 0.66 5.11 -0.81
H 1.98 4.66 1.28
H 1.55 2.55 2.51

Rotational constants (GHz): 0.319, 0.162, 0.126

**O=C(N[C@H]1CCOCS1)N[C@@H]1CCOC[C@@H]1/C=C/c1ccccn1, C17H23N3O3S**

47
O=C(N[C@H]1CCOCS1)N[C@@H]1CCOC[C@@H]1/C=C/c1ccccn1
O 1.74 -0.71 1.99
C 1.27 -0.45 0.90
N 1.89 0.38 -0.02
C 3.25 0.78 0.24
C 4.27 -0.29 -0.13
C 5.70 0.17 0.09
O 6.04 1.29 -0.72
C 5.30 2.42 -0.37
S 3.53 2.29 -0.73
N 0.07 -0.96 0.46
C -0.79 -1.65 1.41
C -0.29 -3.07 1.67
C -0.49 -3.94 0.44
O -1.86 -3.96 0.05
C -2.29 -2.67 -0.33
C -2.22 -1.71 0.85
C -2.72 -0.33 0.54
C -3.10 0.12 -0.66
C -3.55 1.48 -0.98
C -3.81 2.45 -0.01
C -4.22 3.71 -0.40
C -4.37 3.97 -1.76
C -4.10 2.95 -2.66
N -3.70 1.73 -2.29
H 1.64 0.26 -0.98
H 3.32 1.02 1.30
H 4.08 -1.17 0.49
H 4.14 -0.56 -1.18
H 5.85 0.43 1.15
H 6.40 -0.61 -0.17
H 5.42 2.63 0.70
H 5.68 3.26 -0.95
H -0.42 -0.39 -0.22
H -0.79 -1.10 2.36
H 0.76 -3.04 1.95
H -0.85 -3.49 2.50
H -0.22 -4.98 0.65
H 0.12 -3.58 -0.39
H -1.69 -2.31 -1.17
H -3.32 -2.78 -0.67
H -2.84 -2.13 1.64
H -2.74 0.35 1.39
H -3.07 -0.53 -1.53
H -3.70 2.22 1.04
H -4.42 4.48 0.33
H -4.68 4.94 -2.12
H -4.20 3.11 -3.72

Rotational constants (GHz): 0.234, 0.118, 0.085

**CC(C)[C@@H]1S[C@@H]2CCCS[C@@]2(OC(F)(F)F)S1, C10H15F3OS3**

32
CC(C)[C@@H]1S[C@@H]2CCCS[C@@]2(OC(F)(F)F)S1
C 2.33 1.05 1.46
C 1.23 0.99 2.50
C 1.02 2.36 3.14
C -0.10 0.46 1.96
S 0.03 -1.28 1.48
C -1.09 -1.16 0.07
C -1.05 -2.41 -0.81
C -2.10 -2.31 -1.92
C -1.90 -1.10 -2.82
S -1.99 0.48 -1.92
C -0.73 0.12 -0.68
O 0.58 -0.12 -1.24
C 1.15 0.73 -2.12
F 0.81 0.45 -3.38
F 0.86 2.01 -1.90
F 2.46 0.57 -2.02
S -0.75 1.44 0.55
H 2.11 1.80 0.71
H 3.28 1.31 1.94
H 2.46 0.09 0.96
H 1.52 0.29 3.29
H 0.70 3.09 2.40
H 0.27 2.33 3.93
H 1.95 2.72 3.58
H -0.86 0.55 2.74
H -2.10 -1.01 0.44
H -1.25 -3.28 -0.19
H -0.05 -2.52 -1.23
H -3.10 -2.27 -1.47
H -2.05 -3.21 -2.53
H -0.94 -1.15 -3.34
H -2.69 -1.03 -3.56

Rotational constants (GHz): 0.505, 0.333, 0.265

**CC(C)[C@@H]1S[C@@H]2CCCS[C@]2(OC(F)(F)F)S1, C10H15F3OS3**

32
CC(C)[C@@H]1S[C@@H]2CCCS[C@]2(OC(F)(F)F)S1
C 3.24 0.57 -0.47
C 2.31 -0.61 -0.21
C 3.09 -1.78 0.36
C 1.18 -0.21 0.75
S -0.02 -1.56 1.08
C -1.46 -0.81 0.28
C -1.50 -1.15 -1.21
C -2.63 -0.48 -1.97
C -2.49 1.03 -1.94
S -2.64 1.69 -0.27
C -1.38 0.69 0.59
O -1.72 0.78 1.98
C -1.26 1.77 2.77
F 0.01 1.58 3.14
F -2.00 1.78 3.86
F -1.33 2.97 2.20
S 0.27 1.24 0.13
H 4.06 0.27 -1.11
H 2.72 1.40 -0.95
H 3.66 0.93 0.47
H 1.85 -0.92 -1.15
H 3.55 -1.50 1.31
H 2.45 -2.65 0.54
H 3.89 -2.08 -0.32
H 1.61 0.05 1.71
H -2.33 -1.20 0.79
H -0.55 -0.87 -1.66
H -1.58 -2.24 -1.29
H -2.62 -0.82 -3.01
H -3.60 -0.76 -1.54
H -1.53 1.34 -2.37
H -3.28 1.52 -2.50

Rotational constants (GHz): 0.438, 0.339, 0.250